## Computed geometry (isolated molecules, Å, at the energy minimum)

### CC#C[C@@H]1CC[C@H](c2ccccc2)CC1, C15H18

33
CC#C[C@@H]1CC[C@H](c2ccccc2)CC1 C15H18
C -1.183 -0.798 1.377
H -2.904 -0.017 -0.669
C 0.919 2.499 -1.409
C -0.438 0.535 1.495
H 2.687 3.586 -1.937
H -0.401 0.845 2.540
C -1.118 1.602 0.647
C -0.570 -1.834 2.210
H 0.593 0.392 1.163
H 0.508 3.331 -0.851
H 2.391 -0.402 -3.459
H 0.774 -4.621 3.104
H -0.615 2.560 0.777
H 0.217 -0.659 -2.379
C 1.986 0.418 -2.883
C -0.040 -2.689 2.878
C -1.860 -0.147 -0.969
H -1.804 1.950 -1.345
H -2.210 -0.641 1.727
C 2.153 2.650 -2.027
C 0.194 1.306 -1.504
H -0.049 -3.996 4.532
H -1.812 -2.156 -0.179
C 2.697 1.604 -2.765
H -2.145 1.738 1.002
C -1.239 -1.232 -0.091
H -0.220 -1.457 -0.411
H 3.658 1.716 -3.246
H -1.881 -0.468 -2.011
C 0.590 -3.724 3.693
C -1.171 1.215 -0.839
H 1.542 -3.378 4.090
C 0.748 0.274 -2.261

Rotational constants (GHz): 1.019, 0.319, 0.291

### CC(=O)[C@@H]1CC[C@H](Br)CC1, C8H13BrO

23
CC(=O)[C@@H]1CC[C@H](Br)CC1 C8H13BrO
C 1.439 -1.345 0.595
H -2.475 -0.310 -1.294
C -0.060 -1.532 0.464
C -0.778 -0.308 1.033
C -2.305 0.767 -1.339
H 1.735 -0.204 -1.189
C 1.920 -0.098 -0.120
H -0.812 1.824 0.835
H -0.540 -0.215 2.095
H -1.857 -0.441 0.967
H -2.924 1.227 -0.569
H -0.307 -1.662 -0.593
H -0.375 -2.436 0.984
H 1.725 -1.323 1.646
C 1.182 1.134 0.410
H 2.994 0.019 0.017
H -2.592 1.127 -2.322
C -0.333 0.978 0.327
C -0.840 1.054 -1.109
O -0.111 1.354 -2.029
Br 2.363 -2.917 -0.114
H 1.498 2.011 -0.152
H 1.453 1.297 1.457

Rotational constants (GHz): 1.912, 0.455, 0.447

### CC(=O)[C@@H]1CC[C@@H](Br)CC1, C8H13BrO

23
CC(=O)[C@@H]1CC[C@@H](Br)CC1 C8H13BrO
H 1.819 0.071 -0.949
H 0.173 -2.441 -3.237
H 2.061 1.886 0.733
C 0.930 0.501 -0.486
H -0.641 -0.128 2.384
C 0.348 -2.264 -2.181
C 0.072 1.693 1.530
H 0.234 -1.372 0.290
C -1.386 0.046 0.361
H 0.092 -3.161 -1.615
H -0.306 2.542 0.962
C -1.013 0.651 1.713
H -2.159 -0.712 0.493
Br 0.562 2.457 3.263
H 1.729 0.347 1.515
H 0.560 1.280 -1.158
C -0.169 -0.560 -0.325
H -1.811 0.811 -0.292
O -1.412 -0.670 -2.360
H -1.886 1.097 2.188
C 1.304 1.114 0.863
C -0.508 -1.124 -1.692
H 1.404 -2.062 -1.999

Rotational constants (GHz): 3.092, 0.354, 0.335

### CC(=O)[C@@H]1CC[C@H](C(F)F)CC1, C9H14F2O

26
CC(=O)[C@@H]1CC[C@H](C(F)F)CC1 C9H14F2O
H -2.287 1.495 0.312
H -1.614 -0.385 1.757
H 0.928 -0.386 2.009
H -2.645 -1.351 -0.939
H 1.970 1.413 0.777
O 0.887 1.422 -2.025
H -0.093 -1.408 -0.681
H -0.254 -2.243 0.858
C -2.670 -1.206 0.142
C 1.507 0.821 -1.175
H -0.239 1.884 1.602
C -0.152 1.682 0.531
F -2.773 -2.436 0.722
F -3.817 -0.539 0.444
C 1.133 0.891 0.300
C 2.704 -0.023 -1.543
H -1.362 0.840 -1.029
H 3.038 0.244 -2.540
C 1.024 -0.504 0.928
C -1.392 0.928 0.059
H 3.514 0.100 -0.824
H 2.419 -1.076 -1.537
C -0.193 -1.256 0.401
C -1.472 -0.467 0.675
H 1.933 -1.081 0.756
H -0.093 2.641 0.020

Rotational constants (GHz): 1.739, 0.519, 0.479